**Calculated bonds broken and formed (gas phase, 298.15 K, bond dissociation enthalpies in kJ/mol, from a machine-learned potential, ±3 kJ/mol)**

N#Cc1cccc(NCc2ccccc2)c1 + F -> N#Cc1cccc(F)c1 + NCc1ccccc1
Broken: C-N in N#Cc1cccc(NCc2ccccc2)c1 429.6, F-H in F 570.3
Formed: C-F in N#Cc1cccc(F)c1 527.3, N-H in NCc1ccccc1 418.4
ΔH = 999.9 - 945.7 = 54.2 kJ/mol

NC(=O)CNc1cccc(C(N)=O)c1 + OO -> NC(=O)CNO + NC(=O)c1cccc(O)c1
Broken: N-C in NC(=O)CNc1cccc(C(N)=O)c1 422.1, O-O in OO 209.5
Formed: N-O in NC(=O)CNO 257.7, C-O in NC(=O)c1cccc(O)c1 469.3
ΔH = 631.6 - 727.0 = -95.4 kJ/mol

NC(=O)CNc1cccc(S)c1 + Cl -> Sc1cccc(NCCl)c1 + NC=O
Broken: C-C in NC(=O)CNc1cccc(S)c1 335.4, Cl-H in Cl 431.1
Formed: C-Cl in Sc1cccc(NCCl)c1 328.1, C-H in NC=O 392.6
ΔH = 766.5 - 720.7 = 45.8 kJ/mol

NC(=O)c1cccc(NCC(F)(F)F)c1 + OO -> NO + O=C(O)c1cccc(NCC(F)(F)F)c1
Broken: N-C in NC(=O)c1cccc(NCC(F)(F)F)c1 411.6, O-O in OO 209.5
Formed: N-O in NO 265.9, C-O in O=C(O)c1cccc(NCC(F)(F)F)c1 457.9
ΔH = 621.1 - 723.8 = -102.7 kJ/mol

NC(=O)c1cccc(NCC=O)c1 + CCl -> CC=O + NC(=O)c1cccc(NCCl)c1
Broken: C-C in NC(=O)c1cccc(NCC=O)c1 315.7, C-Cl in CCl 349.7
Formed: C-C in CC=O 353.0, C-Cl in NC(=O)c1cccc(NCCl)c1 327.9
ΔH = 665.4 - 680.9 = -15.5 kJ/mol

NC(=O)c1cccc(NCCO)c1 + O -> NC(=O)c1cccc(NCO)c1 + CO
Broken: C-C in NC(=O)c1cccc(NCCO)c1 330.9, O-H in O 496.4
Formed: C-O in NC(=O)c1cccc(NCO)c1 377.1, C-H in CO 401.6
ΔH = 827.3 - 778.7 = 48.6 kJ/mol